A distorted molecule: computed positions (Å), relaxed positions (Å), forces (kcal/mol/Å, ±0.2) and work on the way back, half of force times distance (kcal/mol); atoms in the order of the SMILES, hydrogens last

**CS(=O)(=O)OCCOC(F)(F)F**

{"atoms": ["C", "S", "O", "O", "O", "C", "C", "O", "C", "F", "F", "F", "H", "H", "H", "H", "H", "H", "H"],
 "positions": [[-1.796, 1.093, -2.192], [-0.197, 0.458, -2.103], [0.213, 0.02, -3.31], [0.607, 1.65, -1.359], [-0.511, -0.591, -0.996], [0.792, -1.207, -0.418], [0.981, -0.579, 0.876], [0.018, -0.75, 1.755], [0.153, -0.314, 2.98], [0.216, 1.131, 2.994], [1.43, -0.704, 3.511], [-0.773, -0.531, 3.861], [-1.96, 1.967, -2.957], [-2.409, 0.31, -2.482], [-2.262, 1.439, -1.318], [1.56, -1.113, -1.08], [0.321, -2.233, -0.295], [1.289, 0.442, 0.741], [2.06, -0.94, 1.123]],
 "relaxed_positions": [[-1.853, 1.121, -2.213], [-0.196, 0.591, -2.009], [0.278, -0.013, -3.207], [0.582, 1.622, -1.401], [-0.481, -0.54, -0.932], [0.695, -1.172, -0.386], [1.109, -0.521, 0.903], [0.073, -0.799, 1.857], [0.231, -0.213, 3.049], [0.248, 1.122, 2.967], [1.374, -0.573, 3.647], [-0.776, -0.569, 3.824], [-1.824, 1.919, -2.95], [-2.441, 0.284, -2.576], [-2.221, 1.487, -1.261], [1.512, -1.129, -1.107], [0.417, -2.208, -0.223], [1.223, 0.552, 0.776], [2.046, -0.96, 1.246]],
 "forces": [[-22.8, 56.7, -55.4], [7.0, 217.4, 209.6], [50.7, -65.3, -121.6], [-52.8, -115.2, -70.6], [36.5, -19.6, -14.1], [-143.2, -42.5, 31.0], [161.5, 29.2, -38.6], [-91.0, -43.8, 59.8], [84.0, 95.7, 40.2], [7.2, -54.9, -10.5], [-61.9, 10.8, -18.6], [-2.8, -34.2, -20.6], [23.3, -42.4, 27.9], [-27.7, -38.2, -23.5], [8.6, 10.2, 38.5], [47.4, 3.8, -37.8], [34.7, 19.8, -5.7], [-18.1, 20.8, -4.9], [-40.6, -8.2, 14.8]],
 "work": [[2.0], [24.3], [-3.5], [3.8], [-0.4], [6.7], [10.7], [1.6], [9.5], [0.5], [1.2], [1.0], [2.7], [2.0], [1.5], [-0.7], [1.7], [1.7], [1.3]]}

Sum of the work: 67.6 kcal/mol. Energy above the relaxed shape: 71.9 kcal/mol